Bond strengths (calculated, gas phase, 298.15 K, from a machine-learned potential, ±0.03 eV)

CC(=O)OC1CC(C(=O)O)CO1

bond: radicals formed | bond dissociation enthalpy (eV)
C-C: methyl radical ([CH3]) + O=[C]OC1CC(C(=O)O)CO1 | 4.088
C-O: acetyl radical (C[C]=O) + [O]C1CC(C(=O)O)CO1 | 4.241
C-O: CC([O])=O + O=C(O)C1C[CH]OC1 | 3.942
C-C: CC(=O)OC1C[CH]CO1 + O=[C]O | 3.926
C-O: CC(=O)OC1CC([C]=O)CO1 + hydroxyl radical ([OH]) | 4.757
C-H: [CH2]C(=O)OC1CC(C(=O)O)CO1 + hydrogen atom ([H]) | 4.296
C-H: CC(=O)O[C]1CC(C(=O)O)CO1 + hydrogen atom ([H]) | 4.330
C-H: CC(=O)OC1[CH]C(C(=O)O)CO1 + hydrogen atom ([H]) | 4.365
C-H: CC(=O)OC1C[C](C(=O)O)CO1 + hydrogen atom ([H]) | 3.961
O-H: CC(=O)OC1CC(C([O])=O)CO1 + hydrogen atom ([H]) | 4.740
C-H: CC(=O)OC1CC(C(=O)O)[CH]O1 + hydrogen atom ([H]) | 4.142

C=Cc1cc2cccc(C(F)(F)F)c2[nH]1

C-C: vinyl radical ([CH]=C) + FC(F)(F)c1cccc2c[c][nH]c12 | 5.409
C-C: C=Cc1cc2ccc[c]c2[nH]1 + F[C](F)F | 4.860
C-F: C=Cc1cc2cccc([C](F)F)c2[nH]1 + fluorine atom ([F]) | 5.142
C-H: [CH]=Cc1cc2cccc(C(F)(F)F)c2[nH]1 + hydrogen atom ([H]) | 4.818
C-H: C=[C]c1cc2cccc(C(F)(F)F)c2[nH]1 + hydrogen atom ([H]) | 4.474
C-H: C=Cc1[c]c2cccc(C(F)(F)F)c2[nH]1 + hydrogen atom ([H]) | 5.221
C-H: C=Cc1cc2[c]ccc(C(F)(F)F)c2[nH]1 + hydrogen atom ([H]) | 4.919
C-H: C=Cc1cc2c[c]cc(C(F)(F)F)c2[nH]1 + hydrogen atom ([H]) | 4.932
C-H: C=Cc1cc2cc[c]c(C(F)(F)F)c2[nH]1 + hydrogen atom ([H]) | 4.949
N-H: C=CC1=Cc2cccc(C(F)(F)F)c2[N]1 + hydrogen atom ([H]) | 4.153

C#Cc1cccc(NC(C)=O)c1C(C)=O

C-C: [C]#C + CC(=O)Nc1ccc[c]c1C(C)=O | 5.775
C-N: C#Cc1ccc[c]c1C(C)=O + CC([NH])=O | 4.844
C-N: C#Cc1cccc([NH])c1C(C)=O + acetyl radical (C[C]=O) | 3.768
C-C: C#Cc1cccc(N[C]=O)c1C(C)=O + methyl radical ([CH3]) | 3.851
C-C: C#Cc1[c]c(NC(C)=O)ccc1 + acetyl radical (C[C]=O) | 4.258
C-C: C#Cc1cccc(NC(C)=O)c1[C]=O + methyl radical ([CH3]) | 3.572
C-H: [C]#Cc1cccc(NC(C)=O)c1C(C)=O + hydrogen atom ([H]) | 5.650
C-H: C#Cc1[c]ccc(NC(C)=O)c1C(C)=O + hydrogen atom ([H]) | 4.969
C-H: C#Cc1c[c]cc(NC(C)=O)c1C(C)=O + hydrogen atom ([H]) | 4.894
C-H: C#Cc1cc[c]c(NC(C)=O)c1C(C)=O + hydrogen atom ([H]) | 4.882
N-H: C#Cc1cccc([N]C(C)=O)c1C(C)=O + hydrogen atom ([H]) | 4.320
C-H: C#Cc1cccc(NC([CH2])=O)c1C(C)=O + hydrogen atom ([H]) | 4.240
C-H: C#Cc1cccc(NC(C)=O)c1C([CH2])=O + hydrogen atom ([H]) | 4.104